Conformers, computed (isolated molecules, atoms numbered as in the SMILES, hydrogens last, machine-learned potential, ±0.4 kJ/mol)

OCC[C@@H]1C[C@@H]2NCC[C@@]2(O)[C@H](C[C@H]2C[C@H](C(F)(F)F)C2)C1

conformer: shape, relative energy (kJ/mol)
- 1: H23-O1-C2-C3 -64°; O1-C2-C3-C4 -56°; C2-C3-C4-C5 -60°; C9-C10-O11-H37 -69°; C10-C12-C13-C14 165°; C3 on C4 equatorial; N7 on C6 equatorial; C9 on C10 equatorial; O11 on C10 axial; C13 on C12 equatorial; hydrogen bond O11-H···N7 2.20 Å, 0.00
- 2: H23-O1-C2-C3 -59°; O1-C2-C3-C4 177°; C2-C3-C4-C5 -173°; C9-C10-O11-H37 -69°; C10-C12-C13-C14 170°; C3 on C4 equatorial; N7 on C6 equatorial; C9 on C10 equatorial; O11 on C10 axial; C13 on C12 equatorial; hydrogen bond O11-H···N7 2.20 Å, 1.81
- 3: H23-O1-C2-C3 64°; O1-C2-C3-C4 55°; C2-C3-C4-C5 -177°; C9-C10-O11-H37 -69°; C10-C12-C13-C14 177°; C3 on C4 equatorial; N7 on C6 equatorial; C9 on C10 equatorial; O11 on C10 axial; C13 on C12 equatorial; hydrogen bond O11-H···N7 2.19 Å, 2.76
- 4: H23-O1-C2-C3 -67°; O1-C2-C3-C4 60°; C2-C3-C4-C5 -177°; C9-C10-O11-H37 -68°; C10-C12-C13-C14 71°; C3 on C4 equatorial; N7 on C6 equatorial; C9 on C10 equatorial; O11 on C10 axial; C13 on C12 equatorial; hydrogen bond O11-H···N7 2.20 Å, 4.36
- 5: H23-O1-C2-C3 -60°; O1-C2-C3-C4 -172°; C2-C3-C4-C5 -62°; C9-C10-O11-H37 -69°; C10-C12-C13-C14 80°; C3 on C4 equatorial; N7 on C6 equatorial; C9 on C10 equatorial; O11 on C10 axial; C13 on C12 equatorial; hydrogen bond O11-H···N7 2.18 Å, 5.52

O=C(O)C/C(=C/O)C1CC1

- 1: O1-C2-O3-H11 0°; O1-C2-C4-C5 5°; C2-C4-C5-C6 -116°; C5-C6-O7-H15 -1°; C4-C5-C8-C9 130°, 0.00
- 2: O1-C2-O3-H11 -1°; O1-C2-C4-C5 -9°; C2-C4-C5-C6 103°; C5-C6-O7-H15 3°; C4-C5-C8-C9 130°, 2.71
- 3: O1-C2-O3-H11 -1°; O1-C2-C4-C5 110°; C2-C4-C5-C6 -103°; C5-C6-O7-H15 0°; C4-C5-C8-C9 130°, 4.18
- 4: O1-C2-O3-H11 -177°; O1-C2-C4-C5 144°; C2-C4-C5-C6 106°; C5-C6-O7-H15 1°; C4-C5-C8-C9 58°, 12.77